**Bond strengths (calculated, gas phase, 298.15 K, ±0.02 eV)**

**COC1CCC(CN)C(Cl)C1**

| bond | radicals formed | bond dissociation enthalpy (eV) |
| --- | --- | --- |
| C-C | COC1CC[CH]C(Cl)C1 + [CH2]N | 3.518 |
| C-O | [CH3] (methyl radical) + NCC1CCC([O])CC1Cl | 3.622 |
| C-Cl | COC1C[CH]C(CN)CC1 + [Cl] (chlorine atom) | 3.735 |
| C-N | [CH2]C1CCC(OC)CC1Cl + [NH2] (amino radical) | 3.740 |
| C-O | C[O] (methoxy radical) + NCC1CC[CH]CC1Cl | 3.764 |
| C-H | COC1CCC([CH]N)C(Cl)C1 + [H] (hydrogen atom) | 4.011 |
| C-H | CO[C]1CCC(CN)C(Cl)C1 + [H] (hydrogen atom) | 4.148 |
| C-H | COC1CC[C](CN)C(Cl)C1 + [H] (hydrogen atom) | 4.159 |
| C-H | [CH2]OC1CCC(CN)C(Cl)C1 + [H] (hydrogen atom) | 4.161 |
| C-H | COC1CCC(CN)[C](Cl)C1 + [H] (hydrogen atom) | 4.218 |
| N-H | COC1CCC(C[NH])C(Cl)C1 + [H] (hydrogen atom) | 4.298 |
| C-H | COC1C[CH]C(CN)C(Cl)C1 + [H] (hydrogen atom) | 4.304 |
| C-H | COC1[CH]CC(CN)C(Cl)C1 + [H] (hydrogen atom) | 4.305 |
| C-H | COC1[CH]C(Cl)C(CN)CC1 + [H] (hydrogen atom) | 4.311 |

**COC1CCC(Cl)CC1CO**

| bond | radicals formed | bond dissociation enthalpy (eV) |
| --- | --- | --- |
| C-O | [CH3] (methyl radical) + [O]C1CCC(Cl)CC1CO | 3.613 |
| C-Cl | COC1CC[CH]CC1CO + [Cl] (chlorine atom) | 3.721 |
| C-C | COC1[CH]CC(Cl)CC1 + [CH2]O | 3.812 |
| C-O | C[O] (methoxy radical) + OCC1[CH]CCC(Cl)C1 | 3.829 |
| C-H | COC1CCC(Cl)CC1[CH]O + [H] (hydrogen atom) | 4.054 |
| C-H | CO[C]1CCC(Cl)CC1CO + [H] (hydrogen atom) | 4.155 |
| C-O | [CH2]C1CC(Cl)CCC1OC + [OH] (hydroxyl radical) | 4.161 |
| C-H | [CH2]OC1CCC(Cl)CC1CO + [H] (hydrogen atom) | 4.174 |
| C-H | COC1CC[C](Cl)CC1CO + [H] (hydrogen atom) | 4.194 |
| C-H | COC1CCC(Cl)C[C]1CO + [H] (hydrogen atom) | 4.307 |
| C-H | COC1[CH]CC(Cl)CC1CO + [H] (hydrogen atom) | 4.318 |
| C-H | COC1C[CH]C(Cl)CC1CO + [H] (hydrogen atom) | 4.319 |
| C-H | COC1CCC(Cl)[CH]C1CO + [H] (hydrogen atom) | 4.332 |
| O-H | COC1CCC(Cl)CC1C[O] + [H] (hydrogen atom) | 4.579 |